# Computed geometry (gas phase, Å, at the energy minimum)

22
C5H13NOSSi
C -1.213 -1.200 1.251
C 1.330 -1.250 -1.171
H -3.582 1.351 0.472
C -0.913 0.015 0.420
H -3.107 -1.774 -0.025
H 2.323 -1.127 -1.607
H -0.292 -1.655 1.612
H 0.008 1.542 -2.307
H 1.976 -0.126 1.826
C 0.712 1.748 -1.501
O -3.052 0.594 0.730
H 1.656 1.598 1.625
C 1.956 0.689 1.102
H 0.637 -1.519 -1.968
N -1.795 0.908 0.158
S -2.025 -2.502 0.271
Si 0.797 0.320 -0.316
H 0.381 2.654 -0.995
H 2.975 0.831 0.738
H 1.375 -2.090 -0.476
H -1.837 -0.947 2.104
H 1.692 1.939 -1.942

Structure: C[Si](C)(C)/C(CS)=N/O

22
C5H13NOSSi
H 2.267 -0.524 1.575
H 1.159 -3.319 0.120
C -2.196 -0.817 -0.058
H -2.717 -1.749 0.143
O 1.043 -2.367 0.125
H 2.181 1.407 -1.349
H 0.826 0.713 -2.247
H -2.108 -1.257 -2.377
H 2.139 1.222 1.842
Si 0.482 0.482 0.183
H 2.047 -0.348 -1.531
H -1.163 1.983 1.293
C -0.711 -1.001 0.077
C 1.570 0.304 1.687
H -1.238 2.158 -0.466
C -0.566 2.015 0.380
N -0.359 -2.233 0.061
H 0.080 2.893 0.446
C 1.480 0.571 -1.386
H 0.975 0.127 2.583
H -2.565 -0.048 0.619
S -2.627 -0.212 -1.721

Structure: C[Si](C)(C)/C(CS)=N\O